Bond dissociation enthalpy by substituent (calculated, isolated molecules, 298.15 K, machine-learned potential, ±0.5 kcal/mol)

substituent: molecule | product | bond dissociation enthalpy (kcal/mol)
azidocarbonyl: [N-]=[N+]=NC(=O)c1ncccc1C1CC1 | [N-]=[N+]=NC(=O)c1nc[c]cc1C1CC1 + [H] | 113.1
aminomethyl: NCc1ncccc1C1CC1 | NCc1nc[c]cc1C1CC1 + [H] | 113.3
methylsulfonyl: CS(=O)(=O)c1ncccc1C1CC1 | CS(=O)(=O)c1nc[c]cc1C1CC1 + [H] | 113.5
mercapto: Sc1ncccc1C1CC1 | Sc1nc[c]cc1C1CC1 + [H] | 113.8
acetoxy: CC(=O)Oc1ncccc1C1CC1 | CC(=O)Oc1nc[c]cc1C1CC1 + [H] | 113.9
nitrosooxy: O=NOc1ncccc1C1CC1 | O=NOc1nc[c]cc1C1CC1 + [H] | 114.1
azido: [N-]=[N+]=Nc1ncccc1C1CC1 | [N-]=[N+]=Nc1nc[c]cc1C1CC1 + [H] | 114.2
hydroxy: Oc1ncccc1C1CC1 | Oc1nc[c]cc1C1CC1 + [H] | 114.4